Vibrations (calculated, gas phase, harmonic)

**COCC(=S)OCC(N)=O, C5H9NO3S**

Harmonic vibrations (cm^-1): 39, 43, 55, 99, 122, 173, 202, 234, 272, 323, 370, 443, 462, 518, 531, 548, 619, 679, 820, 900, 957, 1010, 1024, 1070, 1109, 1150, 1184, 1218, 1246, 1248, 1281, 1326, 1364, 1400, 1419, 1474, 1482, 1489, 1504, 1513, 1621, 1780, 3008, 3042, 3070, 3078, 3101, 3133, 3150, 3600, 3741
Zero-point energy: 93.3 kcal/mol
Entropy at 298.15 K (vibrations below 60 cm^-1 counted as 60): 449.2 J/(mol K)
Rotational constants (GHz): 1.464, 0.740, 0.529

**COCC(=S)OCCO, C5H10O3S**

Harmonic vibrations (cm^-1): 30, 58, 84, 103, 147, 196, 208, 265, 305, 363, 384, 446, 500, 515, 620, 770, 911, 917, 961, 1017, 1058, 1110, 1129, 1153, 1183, 1212, 1234, 1254, 1272, 1288, 1331, 1387, 1398, 1414, 1439, 1473, 1488, 1496, 1503, 1506, 1514, 3007, 3030, 3039, 3062, 3068, 3097, 3114, 3124, 3150, 3834
Zero-point energy: 97.4 kcal/mol
Entropy at 298.15 K (vibrations below 60 cm^-1 counted as 60): 431.7 J/(mol K)
Rotational constants (GHz): 1.521, 0.952, 0.662

**COCC(=S)OCF, C4H7FO2S**

Harmonic vibrations (cm^-1): 38, 62, 100, 147, 181, 247, 311, 364, 434, 450, 578, 638, 770, 958, 1011, 1071, 1099, 1154, 1160, 1186, 1224, 1242, 1261, 1311, 1329, 1399, 1466, 1474, 1489, 1505, 1514, 1519, 3007, 3037, 3070, 3095, 3100, 3152, 3179
Zero-point energy: 72.0 kcal/mol
Entropy at 298.15 K (vibrations below 60 cm^-1 counted as 60): 397.2 J/(mol K)
Rotational constants (GHz): 2.112, 1.284, 0.955

**COCCC(=S)OCC#N, C6H9NO2S**

Harmonic vibrations (cm^-1): 19, 45, 70, 89, 106, 199, 235, 247, 279, 306, 345, 370, 464, 506, 626, 655, 707, 852, 928, 984, 1008, 1034, 1050, 1094, 1172, 1178, 1193, 1230, 1251, 1280, 1294, 1336, 1373, 1410, 1424, 1470, 1474, 1482, 1501, 1511, 1528, 2302, 2994, 3001, 3038, 3058, 3074, 3087, 3133, 3145, 3155
Zero-point energy: 93.4 kcal/mol
Entropy at 298.15 K (vibrations below 60 cm^-1 counted as 60): 444.3 J/(mol K)
Rotational constants (GHz): 2.429, 0.568, 0.534